# Calculated reaction enthalpies from bond strengths (isolated molecules, 298.15 K, bond dissociation enthalpies in kcal/mol, from a machine-learned potential, ±0.5 kcal/mol)

C#CC(=O)C1CO1 + N (ammonia) -> C#CC(N)=O (carbamoylacetylene) + C1CO1 (ethylene oxide): ΔH -6.6 kcal/mol
  broken: C-C in C#CC(=O)C1CO1 87.8, N-H in N (ammonia) 107.2
  formed: C-N in C#CC(N)=O (carbamoylacetylene) 97.7, C-H in C1CO1 (ethylene oxide) 103.9

CC(=O)NC(=O)C1CO1 + F (hydrogen fluoride) -> CF (fluoromethane) + O=CNC(=O)C1CO1: ΔH 20.3 kcal/mol
  broken: C-C in CC(=O)NC(=O)C1CO1 91.4, F-H in F (hydrogen fluoride) 136.3
  formed: C-F in CF (fluoromethane) 110.3, C-H in O=CNC(=O)C1CO1 97.1

CC(=O)OC(=O)C1CO1 + OO (hydrogen peroxide) -> CC(=O)OO (peracetic acid) + O=C(O)C1CO1 (carboxyoxirane): ΔH -14.9 kcal/mol
  broken: O-C in CC(=O)OC(=O)C1CO1 89.9, O-O in OO (hydrogen peroxide) 50.1
  formed: O-O in CC(=O)OO (peracetic acid) 45.8, C-O in O=C(O)C1CO1 (carboxyoxirane) 109.1